Enthalpies of isomers, computed (isolated molecules, 298.15 K):

**C7H10BrFO2S (±0.9 kJ/mol)**

| isomer | relative enthalpy (kJ/mol) |
| --- | --- |
| COC(=O)[C@]1(F)CSC[C@H](Br)C1 | 6.5 |
| COC(=O)[C@]1(F)CSC[C@@H](Br)C1 | 0.0 |

**C7H10FNO3 (±0.9 kJ/mol)**

| isomer | relative enthalpy (kJ/mol) |
| --- | --- |
| COC[C@H]1C(=O)NC(=O)[C@@H]1CF | 0.0 |
| COC[C@H]1C(=O)NC(=O)[C@H]1CF | 6.0 |

**C6H5ClO2 (±1.7 kJ/mol)**

| isomer | relative enthalpy (kJ/mol) |
| --- | --- |
| C#C[C@H]1COC(=O)[C@@H]1Cl | 5.0 |
| C#C[C@H](O)/C=C/C(=O)Cl | 74.4 |
| C#CCOC(=O)/C=C/Cl | 62.2 |
| C#C[C@H]1C(=O)OC[C@@H]1Cl | 0.0 |

**C17H22N4O2 (±1.4 kJ/mol)**

| isomer | relative enthalpy (kJ/mol) |
| --- | --- |
| c1ccc2cc(OC[C@]34CNCCO[C@@H]3CNCN4)ncc2c1 | 7.2 |
| c1ccc2cc(OC[C@]34CNCCO[C@H]3CNCN4)ncc2c1 | 0.0 |

**C10H15NOS (±2 kJ/mol)**

| isomer | relative enthalpy (kJ/mol) |
| --- | --- |
| CCC/N=C(\Cc1cccs1)OC | 72.0 |
| CSC[C@H](CN)Oc1ccccc1 | 50.1 |
| CCCN(C)C(=O)Cc1cccs1 | 0.0 |
| C[S@](=O)CCCc1ccc(N)cc1 | 49.9 |

**C3H5NO2 (±0.7 kJ/mol)**

| isomer | relative enthalpy (kJ/mol) |
| --- | --- |
| O=C[C@H]1N[C@H]1O | 2.4 |
| O=C[C@H]1N[C@@H]1O | 0.0 |

**C6H11BO3 (±0.8 kJ/mol)**

| isomer | relative enthalpy (kJ/mol) |
| --- | --- |
| OB(O)[C@H]1CO[C@H]2CC[C@@H]21 | 118.8 |
| OB(O)[C@H]1CO[C@@H]2CC[C@H]21 | 119.5 |
| OB(O)[C@H]1CO[C@H]2CC[C@H]21 | 9.4 |
| OB(O)[C@H]1CO[C@@H]2CC[C@@H]21 | 0.0 |

**C5H9FOSi (±0.8 kJ/mol)**

| isomer | relative enthalpy (kJ/mol) |
| --- | --- |
| O=C[C@H]([SiH3])/C=C\CF | 5.0 |
| O=C[C@H]([SiH3])/C=C/CF | 0.0 |